**Reaction thermochemistry, computed (isolated molecules, 298.15 K, ±0.8 kcal/mol)**

reaction: type; ΔH (kcal/mol)
- COCOC(=O)C(O)C(C)=O ⇌ COCOC(=O)C(=O)C(C)=O + [H][H] (hydrogen): loss of hydrogen from the alcohol; 27.4
- CC(C)(C)c1cc2ccccc2nc1CO + O[N+](=O)[O-] (nitric acid) ⇌ CC(C)(C)c1cc2c([N+](=O)[O-])cccc2nc1CO + O (water): nitration of the aromatic ring with nitric acid; -27.1
- CS(=O)(=O)c1cc(C(=O)O)ccn1 ⇌ CS(=O)(=O)c1ccccn1 (2-methylsulfonylpyridine) + O=C=O (carbon dioxide): loss of carbon dioxide; -6.6
- COC(=O)C(N)c1ccccc1 + O[N+](=O)[O-] (nitric acid) ⇌ COC(=O)C(N)c1cccc([N+](=O)[O-])c1 + O (water): nitration of the aromatic ring with nitric acid; -30.5